A relaxed molecule, calculated positions (Å). Atoms in the order of the SMILES, hydrogens last

{"atoms": ["C", "C", "C", "C", "C", "C", "C", "O", "C", "C", "C", "C", "Cl", "C", "C", "H", "H", "H", "H", "H", "H", "H", "H", "H", "H", "H"],
 "positions": [[1.773, -0.379, 0.53], [0.368, 0.008, 0.167], [-0.554, -0.895, -0.223], [-0.375, -2.319, -0.371], [0.674, -3.198, -0.38], [0.122, -4.491, -0.629], [-1.216, -4.312, -0.755], [-1.539, -3.005, -0.606], [0.006, 1.44, 0.22], [0.942, 2.422, -0.117], [0.61, 3.771, -0.107], [-0.673, 4.15, 0.26], [-1.093, 5.83, 0.287], [-1.621, 3.201, 0.617], [-1.276, 1.857, 0.596], [1.769, -1.278, 1.146], [2.264, 0.413, 1.09], [2.375, -0.59, -0.357], [-1.545, -0.551, -0.491], [1.713, -2.957, -0.255], [0.651, -5.424, -0.706], [-2.034, -4.981, -0.943], [1.942, 2.133, -0.412], [1.336, 4.522, -0.383], [-2.608, 3.515, 0.92], [-2.008, 1.121, 0.901]]}

Bonds of each atom but hydrogen, with their lengths:
C1: C2 1.502, H16 1.090, H17 1.087, H18 1.093
C2: C1 1.502, C3 1.348, C9 1.478
C3: C2 1.348, C4 1.443, H19 1.083
C4: C3 1.443, C5 1.369, O8 1.371
C5: C4 1.369, C6 1.428, H20 1.074
C6: C5 1.428, C7 1.356, H21 1.075
C7: C6 1.356, O8 1.355, H22 1.073
O8: C4 1.371, C7 1.355
C9: C2 1.478, C10 1.398, C15 1.400
C10: C9 1.398, C11 1.389, H23 1.082
C11: C10 1.389, C12 1.387, H24 1.080
C12: C11 1.387, Cl13 1.732, C14 1.388
Cl13: C12 1.732
C14: C12 1.388, C15 1.388, H25 1.079
C15: C9 1.400, C14 1.388, H26 1.082

Double bond: C2=C3
Aromatic bonds: C4:C5, C4:O8, C5:C6, C6:C7, C7:O8, C9:C10, C9:C15, C10:C11, C11:C12, C12:C14, C14:C15

SMILES: C/C(=C\c1ccco1)c1ccc(Cl)cc1